Computed bonds broken and formed (gas phase, 298.15 K, bond dissociation enthalpies in kcal/mol, ±0.6 kcal/mol):

CC(=O)CC(=C=O)Cc1ccccc1 + ammonia, N → acetamide, CC(N)=O + CC(=C=O)Cc1ccccc1; broken C-C in CC(=O)CC(=C=O)Cc1ccccc1 73.1, N-H in ammonia, N 107.2; formed C-N in acetamide, CC(N)=O 98.0, C-H in CC(=C=O)Cc1ccccc1 90.7; ΔH 180.3 - 188.7 = -8.4 kcal/mol

CC(=O)CC(F)=C=O + chlorine, ClCl → CC(=O)C(Cl)C(F)=C=O + hydrogen chloride, Cl; broken C-H in CC(=O)CC(F)=C=O 81.7, Cl-Cl in chlorine, ClCl 57.8; formed C-Cl in CC(=O)C(Cl)C(F)=C=O 62.2, H-Cl in hydrogen chloride, Cl 103.0; ΔH 139.5 - 165.2 = -25.7 kcal/mol